Calculated effects of one substituent (gas phase, 298.15 K, machine-learned potential, ±0.6 kcal/mol)

Bond dissociation enthalpy:

substituent: molecule; product; bond dissociation enthalpy (kcal/mol)
2-furyl: 2-vinylfuran (C=Cc1ccco1); C=[C]c1ccco1 + [H]; 104.7
allyl: C=CCC=C; C=[C]CC=C + [H]; 108.0
phosphonooxy: C=COP(=O)(O)O; C=[C]OP(=O)(O)O + [H]; 111.8
fluoro: C=CF; C=[C]F + [H]; 112.4
sulfooxy: C=COS(=O)(=O)O; C=[C]OS(=O)(=O)O + [H]; 113.4

Deprotonation enthalpy:

substituent: molecule; product; deprotonation enthalpy (kcal/mol)
formyl: CC(=O)Oc1cccc(S(=O)(=O)NCC=O)c1; CC(=O)Oc1cccc(S(=O)(=O)[N-]CC=O)c1; 336.5
dimethylamino: CC(=O)Oc1cccc(S(=O)(=O)NCN(C)C)c1; CC(=O)Oc1cccc(S(=O)(=O)[N-]CN(C)C)c1; 339.7
ethyl: CCCNS(=O)(=O)c1cccc(OC(C)=O)c1; CCC[N-]S(=O)(=O)c1cccc(OC(C)=O)c1; 341.9
H: CNS(=O)(=O)c1cccc(OC(C)=O)c1; C[N-]S(=O)(=O)c1cccc(OC(C)=O)c1; 342.1
methyl: CCNS(=O)(=O)c1cccc(OC(C)=O)c1; CC[N-]S(=O)(=O)c1cccc(OC(C)=O)c1; 342.2

Hydrogenation of the C=O bond with [H][H]:

substituent: molecule; product; reaction enthalpy (kcal/mol)
carbamoyl: NC(=O)c1cccc(C(=O)CS)c1; NC(=O)c1cccc(C(O)CS)c1; -15.6
benzyl: O=C(CS)c1cccc(Cc2ccccc2)c1; OC(CS)c1cccc(Cc2ccccc2)c1; -15.4
mercapto: O=C(CS)c1cccc(S)c1; OC(CS)c1cccc(S)c1; -15.4
ethyl: CCc1cccc(C(=O)CS)c1; CCc1cccc(C(O)CS)c1; -15.1
amino: Nc1cccc(C(=O)CS)c1; Nc1cccc(C(O)CS)c1; -15.0